Conformers, calculated (isolated molecules, atoms numbered as in the SMILES, hydrogens last, ±0.1 kcal/mol)

**C=C[C@@H](N)CCl**

conformer: shape | relative energy (kcal/mol)
1: C1-C2-C3-N4 127°; C2-C3-N4-H11 178°; C2-C3-C5-Cl6 178° | 0.00
2: C1-C2-C3-N4 118°; C2-C3-N4-H11 -50°; C2-C3-C5-Cl6 -64° | 0.65
3: C1-C2-C3-N4 5°; C2-C3-N4-H11 64°; C2-C3-C5-Cl6 174° | 0.72
4: C1-C2-C3-N4 -2°; C2-C3-N4-H11 -55°; C2-C3-C5-Cl6 -66° | 1.07
5: C1-C2-C3-N4 125°; C2-C3-N4-H11 -171°; C2-C3-C5-Cl6 69° | 1.52

**O=C(O)C[C@@H](O)/C=C/C(=O)C1CCC1**

1: O1-C2-O3-H15 -1°; O1-C2-C4-C5 -12°; C2-C4-C5-O6 62°; C4-C5-O6-H19 -62°; C4-C5-C7-C8 -123°; hydrogen bond O6-H···O1 2.09 Å | 0.00
2: O1-C2-O3-H15 -1°; O1-C2-C4-C5 -8°; C2-C4-C5-O6 60°; C4-C5-O6-H19 -62°; C4-C5-C7-C8 106°; hydrogen bond O6-H···O1 2.08 Å | 0.64
3: O1-C2-O3-H15 -1°; O1-C2-C4-C5 -8°; C2-C4-C5-O6 61°; C4-C5-O6-H19 -62°; C4-C5-C7-C8 110°; hydrogen bond O6-H···O1 2.09 Å | 1.66
4: O1-C2-O3-H15 1°; O1-C2-C4-C5 28°; C2-C4-C5-O6 -61°; C4-C5-O6-H19 52°; C4-C5-C7-C8 -126°; hydrogen bond O6-H···O1 2.00 Å | 1.81
5: O1-C2-O3-H15 1°; O1-C2-C4-C5 19°; C2-C4-C5-O6 -61°; C4-C5-O6-H19 58°; C4-C5-C7-C8 115°; hydrogen bond O6-H···O1 2.06 Å | 2.01

**CP(C)n1nncc1B(O)O**

1: C1-P2-N4-N5 -52°; C7-C8-B9-O10 0°; C8-B9-O10-H19 -180°; C8-B9-O11-H20 0° | 0.00
2: C1-P2-N4-N5 51°; C7-C8-B9-O10 -180°; C8-B9-O10-H19 0°; C8-B9-O11-H20 0° | 2.75
3: C1-P2-N4-N5 -14°; C7-C8-B9-O10 -157°; C8-B9-O10-H19 -178°; C8-B9-O11-H20 -176° | 6.72
4: C1-P2-N4-N5 -92°; C7-C8-B9-O10 -19°; C8-B9-O10-H19 176°; C8-B9-O11-H20 179° | 6.72

**C#CCC(=C)CO/C=C/CF**

1: C2-C3-C4-C5 1°; C3-C4-C6-O7 -56°; C4-C6-O7-C8 177°; C6-O7-C8-C9 2°; C8-C9-C10-F11 112° | 0.00
2: C2-C3-C4-C5 122°; C3-C4-C6-O7 -56°; C4-C6-O7-C8 178°; C6-O7-C8-C9 0°; C8-C9-C10-F11 -112° | 0.08
3: C2-C3-C4-C5 -1°; C3-C4-C6-O7 42°; C4-C6-O7-C8 74°; C6-O7-C8-C9 -2°; C8-C9-C10-F11 -111° | 0.36
4: C2-C3-C4-C5 -120°; C3-C4-C6-O7 44°; C4-C6-O7-C8 73°; C6-O7-C8-C9 1°; C8-C9-C10-F11 112° | 0.69
5: C2-C3-C4-C5 2°; C3-C4-C6-O7 -178°; C4-C6-O7-C8 180°; C6-O7-C8-C9 1°; C8-C9-C10-F11 113° | 0.88